Computed geometry (gas phase, Å, at the energy minimum):

CS[C@H]1CS[C@]2(NO)SCCC[C@H]12, C8H15NOS3:

28
CS[C@H]1CS[C@]2(NO)SCCC[C@H]12
S -1.6715 -1.0712 1.7399
C -0.4718 -1.3379 0.4128
C -0.6580 -0.0637 2.8551
H -1.7158 0.9260 -0.3511
H 0.9893 -0.3902 -0.7584
H 0.0403 -3.1031 1.2454
C 0.8097 0.7970 0.9999
H 0.8185 -2.9280 -0.8711
H 1.6561 0.2386 1.4053
H -1.3245 0.2017 3.6750
H 1.0643 0.7994 -3.2034
H 0.4233 1.7835 2.8594
C -0.8723 0.6214 -0.9734
C -1.3488 -0.4395 -1.9635
O 1.3987 -2.6862 -0.1285
S -1.4375 -2.0009 -1.0232
H 1.2052 1.7052 0.5421
H 0.1550 -0.6707 3.2514
C 0.1826 -0.0522 -0.1015
H 1.9586 1.4497 -1.8067
H -2.3306 -0.2067 -2.3654
C -0.1261 1.1687 2.1435
H -0.6441 -0.5565 -2.7844
S -0.3599 2.1531 -1.7815
H 1.5105 2.5066 -3.1535
N 0.5185 -2.2730 0.9060
H -0.9627 1.7693 1.7801
C 1.1930 1.6596 -2.5502

Rotational constants (GHz): 0.740, 0.493, 0.408

CS[C@H]1CS[C@]2(NO)SCCC[C@@H]12, C8H15NOS3:

28
CS[C@H]1CS[C@]2(NO)SCCC[C@@H]12
H -2.6011 0.3924 -1.6602
C 0.9861 1.8695 2.0669
H 0.1773 -3.5169 -0.3950
H -0.8127 0.9680 2.8000
C -2.2370 -0.2972 -2.4177
S -0.4666 -0.5963 -2.2511
H -2.7897 -1.2331 -2.3672
H -2.3860 0.1463 -3.3997
H -0.6434 1.4474 -0.2129
H -0.3737 -1.0723 1.4595
C 1.4242 -0.4404 0.6122
H -1.9241 0.6087 0.6505
C -0.4302 -1.4215 -0.6254
H -1.4265 -1.8456 -0.4943
H 1.1139 1.3466 -1.6216
O 1.7283 1.4036 -0.8784
C -0.1075 -0.5053 0.5620
S 2.0170 0.3727 2.1227
H -1.0507 2.5045 1.9752
N 2.0008 0.0168 -0.6476
H 1.1938 2.3680 3.0133
C -0.8516 0.8206 0.6516
H 1.1145 -2.6218 -1.6006
H 1.3286 2.5037 1.2539
C -0.4980 1.5631 1.9395
C 0.6268 -2.5554 -0.6329
S 1.8775 -2.1979 0.6536
H 3.0103 -0.0283 -0.5562

Rotational constants (GHz): 0.806, 0.516, 0.409

CS[C@H]1CS[C@@]2(NO)SCCC[C@H]12, C8H15NOS3:

28
CS[C@H]1CS[C@@]2(NO)SCCC[C@H]12
H -0.0921 -2.5635 -1.9955
H 1.9232 -1.6468 -1.9932
H -3.5600 -1.5461 -0.0986
S -1.3582 -2.2509 0.2849
H 1.2181 3.1575 2.6702
S 1.6375 -2.0547 0.3543
H -0.0933 2.0973 2.1358
H -0.1628 0.0417 1.1377
C 0.0544 0.0842 0.0653
C 0.9875 2.2117 2.1859
H -2.6006 -1.3678 -1.5719
C 1.4737 0.6234 -0.0741
C 2.3756 -0.3990 0.6231
C -1.0641 0.8479 -0.6194
S 1.7245 2.3041 0.5448
H -3.2194 0.8480 -0.6980
H 1.4176 1.4070 2.7786
H 1.7368 0.6944 -1.1284
H 2.4142 -0.2171 1.6950
H -0.9935 1.9017 -0.3449
H 3.3875 -0.3862 0.2268
N 0.0210 -1.5691 -1.8200
H -2.5537 0.4515 0.8804
O 1.2181 -1.1720 -2.4686
C 0.0887 -1.3859 -0.3752
C -2.6127 -1.1866 -0.4996
H -0.9430 0.7808 -1.7015
C -2.4249 0.2942 -0.1937

Rotational constants (GHz): 0.766, 0.484, 0.393

CS[C@H]1CS[C@H]2[C@@H]([C@](S)(CNC(N)=O)CN2C(N)=O)[C@]1(Cl)P(C)C, C13H24ClN4O2PS3:

48
CS[C@H]1CS[C@H]2[C@@H]([C@](S)(CNC(N)=O)CN2C(N)=O)[C@]1(Cl)P(C)C
H 0.2008 4.0948 -0.4416
H 1.0634 -0.5854 -1.2362
Cl 0.8692 1.4666 0.2344
H -3.9902 1.4831 2.1296
H -1.8210 3.2693 2.9541
C -0.8003 -0.6910 -0.1281
H 0.3102 -3.7448 0.6280
H -3.7029 0.2748 0.8861
H 0.3607 3.6737 -2.1630
H 2.2344 -2.5269 0.8269
H -3.6651 2.0146 0.4725
H 4.9908 -0.5399 0.9150
C -0.3008 4.0820 -1.4038
C -1.4383 1.4263 -1.2691
S -1.8974 -2.1025 2.0764
C -0.6791 1.0530 -2.5463
N 2.0020 -1.5934 1.1375
P -1.6406 1.2798 1.6912
H -1.8211 -0.9507 -0.4267
C -0.3002 -2.9855 0.1457
H 0.7390 -0.4626 2.3074
N 2.1857 -2.4522 -2.4826
H -2.4335 0.9770 -1.3375
C -0.8198 0.8545 0.0397
H 0.7253 -2.1795 2.7002
S -1.8685 3.1925 -1.3310
H -1.7760 -1.0341 2.8745
C -0.4739 -1.7148 1.0024
N 4.2550 -1.2214 0.8677
H -0.5726 5.0964 -1.6886
O 3.0331 0.1398 2.2275
C -3.4167 1.2695 1.2272
O 2.0547 -4.0320 -0.8535
C 0.1146 -1.1191 -1.2821
H 2.9376 -2.9902 -2.8759
H -0.2950 3.2537 2.0815
C 0.7628 -1.4609 1.8779
H -1.2747 -3.4214 -0.0844
C 1.5535 -3.0859 -1.4428
H 0.3457 1.4200 -2.5039
H 1.6280 -1.9228 -3.1353
H 4.1833 -1.7257 0.0006
C -1.3620 3.0651 1.9852
H -1.1766 1.5149 -3.3963
S -0.6514 -0.7270 -2.8802
H -1.7975 3.7150 1.2329
N 0.3407 -2.5360 -1.0861
C 3.0849 -0.8109 1.4728

Rotational constants (GHz): 0.238, 0.150, 0.140

CS[C@H]1CS[C@H]2[C@@H]([C@@](S)(CNC(N)=O)CN2C(N)=O)[C@@]1(Cl)P(C)C, C13H24ClN4O2PS3:

48
CS[C@H]1CS[C@H]2[C@@H]([C@@](S)(CNC(N)=O)CN2C(N)=O)[C@@]1(Cl)P(C)C
H -1.4135 -3.6808 0.8567
C 2.7536 2.1798 1.0910
C -1.8318 1.3651 2.2831
H 4.5353 3.0451 0.9041
H -2.7964 -2.5826 2.5751
H 0.8703 0.6579 1.9294
H -0.7145 1.0046 -0.6488
H -0.0954 -0.1076 -2.6759
O 2.7659 2.1495 2.3062
C 2.0394 0.2427 -3.9781
H -4.9495 1.5146 0.3935
C -0.4375 -3.3353 1.1920
H 3.3211 0.7739 -5.4147
H -5.9882 0.0876 0.5367
H -1.5574 -2.8392 3.8189
H -2.5812 1.0661 0.3182
S 2.1398 -1.3558 -0.0401
C -4.9718 0.4278 0.3506
H 2.6755 -0.5354 0.8728
H -2.6593 1.9736 2.6402
H 0.2539 -3.3151 0.3560
P -0.5415 -1.7010 2.0178
C -1.2575 -0.5630 0.6658
S -0.5813 2.5251 1.6842
C 0.5273 1.2328 1.0678
H -2.3209 -1.2647 3.6692
C -1.9642 -2.1226 3.1026
H 3.6234 -0.7692 -4.7947
C -0.1660 0.3364 0.0269
H 0.2507 -1.7317 -2.0901
H 2.7921 1.0784 -1.2780
S -3.9475 -0.2976 1.6433
Cl -2.0496 -1.4776 -0.6835
N 3.2552 0.1512 -4.6286
N 1.6575 1.7898 0.3507
N 1.7913 -0.7903 -3.1126
C 1.7534 1.2048 -0.9853
H 2.5786 -1.3420 -2.8148
H 3.6633 3.0145 -0.5446
C -2.3404 0.4364 1.1776
C 1.0267 -0.1420 -0.8405
H -0.0474 -4.0282 1.9391
H -4.6493 0.0793 -0.6278
O 1.2779 1.1768 -4.1490
C 0.6626 -0.7323 -2.2076
H 1.2404 1.8160 -1.7307
N 3.8447 2.5779 0.3426
H -1.4381 0.8062 3.1332

Rotational constants (GHz): 0.234, 0.135, 0.116

CS[C@H]1CS[C@@H]2[C@H]([C@](S)(CNC(N)=O)CN2C(N)=O)[C@]1(Cl)P(C)C, C13H24ClN4O2PS3:

48
CS[C@H]1CS[C@@H]2[C@H]([C@](S)(CNC(N)=O)CN2C(N)=O)[C@]1(Cl)P(C)C
O 4.1360 -1.0975 2.0307
C 0.0666 -0.3449 0.1399
H 2.6065 1.1633 0.4428
N -1.9097 -4.0407 0.2955
H 2.1124 -0.2346 2.9743
H 5.5187 -0.6221 0.0799
C -0.6523 0.9189 -0.3677
C -3.0481 2.4194 -0.9216
H -1.6795 1.8377 2.4909
H 4.3905 0.3567 -0.7100
H 1.1305 3.2016 -2.4808
C 3.8863 -0.2713 1.1730
H -2.4883 -0.3539 -2.0132
H 1.0600 -2.6450 2.3182
C -2.2776 2.2714 1.6961
C -0.7950 -3.7328 1.0341
H -1.8632 3.2364 1.4121
H -2.3201 -4.9233 0.5419
P -2.4378 1.1432 0.2581
H -3.2893 2.4118 2.0795
H 1.9414 -2.1055 0.8849
H -0.8566 -1.9031 3.0737
S -0.8323 -0.5894 2.8136
C -0.7193 -1.6166 -0.2136
H -3.3113 1.9919 -1.8872
S -0.6854 -1.9341 -2.0046
C -0.6700 0.8404 -1.9249
C 1.0987 2.4927 -3.3032
C 0.5303 -0.6316 1.5868
C 1.6755 0.2511 2.1036
H -1.9319 -3.7932 -0.6806
S 0.9807 0.7932 -2.7075
O -0.4891 -4.3321 2.0492
H 0.2709 2.7239 -3.9705
C -1.4770 -0.3635 -2.4242
N -0.0635 -2.6636 0.5448
H 1.2866 1.2192 2.4114
H -1.1339 1.7497 -2.3026
H -3.9600 2.8248 -0.4822
H -1.5391 -0.3280 -3.5097
H 0.9982 -0.3816 -0.4346
Cl 0.3393 2.3846 0.0508
N 2.7223 0.4413 1.1316
H -1.7649 -1.5221 0.0866
H -2.3394 3.2383 -1.0572
C 0.9766 -2.0839 1.3928
N 4.7794 0.0532 0.1667
H 2.0271 2.5497 -3.8676

Rotational constants (GHz): 0.192, 0.172, 0.142